**Reaction enthalpies from bond strengths, calculated (isolated molecules, 298.15 K, bond dissociation enthalpies in kJ/mol, machine-learned potential, ±2 kJ/mol)**

Cc1cnc(F)nc1 + Cl (hydrogen chloride) -> Cc1cnc(F)nc1Cl + [H][H] (hydrogen): ΔH 56 kJ/mol
  broken: C-H in Cc1cnc(F)nc1 450, Cl-H in Cl (hydrogen chloride) 431
  formed: C-Cl in Cc1cnc(F)nc1Cl 390, H-H in [H][H] (hydrogen) 435

Cc1ncc(CO)cn1 + C (methane) -> Cc1cnc(C)nc1 + CO (methanol): ΔH 16 kJ/mol
  broken: C-C in Cc1ncc(CO)cn1 421, C-H in C (methane) 438
  formed: C-C in Cc1cnc(C)nc1 441, C-H in CO (methanol) 402

Cc1ncc(F)cn1 + Br (hydrogen bromide) -> Fc1cnc(Br)nc1 + C (methane): ΔH 35 kJ/mol
  broken: C-C in Cc1ncc(F)cn1 434, Br-H in Br (hydrogen bromide) 365
  formed: C-Br in Fc1cnc(Br)nc1 326, C-H in C (methane) 438